Enthalpies of homolysis, calculated (gas phase, 298.15 K, some bonds left out, machine-learned potential, ±0.5 kcal/mol)

COOC=CCC(C)(C)C

bond,radicals formed,enthalpy of homolysis (kcal/mol)
C-O,[CH3] (methyl radical) + CC(C)(C)CC=CO[O],67.5
O-O,C[O] (methoxy radical) + CC(C)(C)CC=C[O],12.6
C-O,CO[O] + [CH]=CCC(C)(C)C,81.4
C-C,[CH]=COOC + [CH2]C(C)(C)C,103.5
C-C,[CH2]C=COOC + C[C](C)C (tert-butyl radical),71.5
C-C,COOC=CC[C](C)C + [CH3] (methyl radical),87.9
C-H,COOC=[C]CC(C)(C)C + [H] (hydrogen atom),110.2
C-H,COOC=C[CH]C(C)(C)C + [H] (hydrogen atom),87.7
C-H,[CH2]C(C)(C)CC=COOC + [H] (hydrogen atom),102.4

O=P(O)(O)OC=CS

bond,radicals formed,enthalpy of homolysis (kcal/mol)
O-P,O=[P](O)OC=CS + [OH] (hydroxyl radical),123.1
O-P,O=[P](O)O + [O]C=CS,78.0
C-O,[O]P(=O)(O)O + [CH]=CS,105.0
C-S,[CH]=COP(=O)(O)O + [SH] (sulfanyl radical),90.2
O-H,[O]P(=O)(O)OC=CS + [H] (hydrogen atom),99.4
C-H,O=P(O)(O)O[C]=CS + [H] (hydrogen atom),112.7
C-H,O=P(O)(O)OC=[C]S + [H] (hydrogen atom),108.1
S-H,O=P(O)(O)OC=C[S] + [H] (hydrogen atom),79.7

CS(=O)C(=O)CCC(=O)Br

bond,radicals formed,enthalpy of homolysis (kcal/mol)
C-S,[CH3] (methyl radical) + O=[S]C(=O)CCC(=O)Br,53.7
C-S,C[S]=O + O=[C]CCC(=O)Br,46.9
C-C,[CH2]C(=O)S(C)=O + [CH2]C(=O)Br,80.3
C-Br,CS(=O)C(=O)CC[C]=O + [Br] (bromine atom),69.9
C-H,[CH2]S(=O)C(=O)CCC(=O)Br + [H] (hydrogen atom),101.1
C-H,CS(=O)C(=O)[CH]CC(=O)Br + [H] (hydrogen atom),94.3
C-H,CS(=O)C(=O)C[CH]C(=O)Br + [H] (hydrogen atom),93.8

C[SiH2]C1CCC1

bond,radicals formed,enthalpy of homolysis (kcal/mol)
C-Si,[CH3] (methyl radical) + [SiH2]C1CCC1,89.7
C-Si,C[SiH2] + [CH]1CCC1,86.2
C-H,[CH2][SiH2]C1CCC1 + [H] (hydrogen atom),101.4
Si-H,C[SiH]C1CCC1 + [H] (hydrogen atom),93.0
C-H,C[SiH2][C]1CCC1 + [H] (hydrogen atom),95.0
C-H,C[SiH2]C1[CH]CC1 + [H] (hydrogen atom),97.8
C-H,C[SiH2]C1C[CH]C1 + [H] (hydrogen atom),99.4

CNC1CNCSC1

bond,radicals formed,enthalpy of homolysis (kcal/mol)
C-N,[CH3] (methyl radical) + [NH]C1CNCSC1,81.1
C-N,C[NH] + [CH]1CNCSC1,82.1
C-H,[CH2]NC1CNCSC1 + [H] (hydrogen atom),90.6
N-H,C[N]C1CNCSC1 + [H] (hydrogen atom),94.1
C-H,CN[C]1CNCSC1 + [H] (hydrogen atom),92.4
N-H,CNC1C[N]CSC1 + [H] (hydrogen atom),95.3
C-H,CNC1CN[CH]SC1 + [H] (hydrogen atom),90.6
C-H,CNC1[CH]SCNC1 + [H] (hydrogen atom),93.5

CNS(=O)(=O)c1cccc(S)c1

bond,radicals formed,enthalpy of homolysis (kcal/mol)
C-N,[CH3] (methyl radical) + [NH]S(=O)(=O)c1cccc(S)c1,91.2
N-S,C[NH] + O=[S](=O)c1cccc(S)c1,74.6
C-S,CN[S](=O)=O + Sc1c[c]ccc1,84.8
C-S,CNS(=O)(=O)c1c[c]ccc1 + [SH] (sulfanyl radical),87.9
C-H,[CH2]NS(=O)(=O)c1cccc(S)c1 + [H] (hydrogen atom),95.9
N-H,C[N]S(=O)(=O)c1cccc(S)c1 + [H] (hydrogen atom),101.0
C-H,CNS(=O)(=O)c1[c]ccc(S)c1 + [H] (hydrogen atom),114.9
C-H,CNS(=O)(=O)c1c[c]cc(S)c1 + [H] (hydrogen atom),113.2
C-H,CNS(=O)(=O)c1cc[c]c(S)c1 + [H] (hydrogen atom),113.4
S-H,CNS(=O)(=O)c1cccc([S])c1 + [H] (hydrogen atom),81.7
C-H,CNS(=O)(=O)c1[c]c(S)ccc1 + [H] (hydrogen atom),114.4

CC(=O)Nc1c(S)cccc1C(C)=O

bond,radicals formed,enthalpy of homolysis (kcal/mol)
C-C,[CH3] (methyl radical) + CC(=O)c1cccc(S)c1N[C]=O,90.4
C-N,C[C]=O (acetyl radical) + CC(=O)c1cccc(S)c1[NH],79.5
C-N,CC([NH])=O + CC(=O)c1[c]c(S)ccc1,109.8
C-S,CC(=O)Nc1[c]cccc1C(C)=O + [SH] (sulfanyl radical),84.5
C-C,CC(=O)Nc1[c]cccc1S + C[C]=O (acetyl radical),97.2
C-C,CC(=O)Nc1c(S)cccc1[C]=O + [CH3] (methyl radical),85.3
C-H,[CH2]C(=O)Nc1c(S)cccc1C(C)=O + [H] (hydrogen atom),98.1
N-H,CC(=O)[N]c1c(S)cccc1C(C)=O + [H] (hydrogen atom),97.5
S-H,CC(=O)Nc1c([S])cccc1C(C)=O + [H] (hydrogen atom),80.9
C-H,CC(=O)Nc1c(S)[c]ccc1C(C)=O + [H] (hydrogen atom),113.3
C-H,CC(=O)Nc1c(S)c[c]cc1C(C)=O + [H] (hydrogen atom),113.5
C-H,CC(=O)Nc1c(C(C)=O)[c]ccc1S + [H] (hydrogen atom),111.6
C-H,[CH2]C(=O)c1cccc(S)c1NC(C)=O + [H] (hydrogen atom),96.1

COCC(=O)N(C)COC(C)=O

bond,radicals formed,enthalpy of homolysis (kcal/mol)
C-O,[CH3] (methyl radical) + CC(=O)OCN(C)C(=O)C[O],82.3
C-O,C[O] (methoxy radical) + [CH2]C(=O)N(C)COC(C)=O,81.0
C-C,[CH2]OC + CC(=O)OCN(C)[C]=O,81.6
C-N,COC[C]=O + C[N]COC(C)=O,91.6
C-N,COCC(=O)[N]COC(C)=O + [CH3] (methyl radical),91.8
C-N,C[N]C(=O)COC + [CH2]OC(C)=O,92.3
C-O,[CH2]N(C)C(=O)COC + CC([O])=O,84.1
C-O,COCC(=O)N(C)C[O] + C[C]=O (acetyl radical),98.9
C-C,COCC(=O)N(C)CO[C]=O + [CH3] (methyl radical),94.3
C-H,[CH2]OCC(=O)N(C)COC(C)=O + [H] (hydrogen atom),96.8
C-H,CO[CH]C(=O)N(C)COC(C)=O + [H] (hydrogen atom),88.6
C-H,[CH2]N(COC(C)=O)C(=O)COC + [H] (hydrogen atom),94.8
C-H,COCC(=O)N(C)[CH]OC(C)=O + [H] (hydrogen atom),97.6
C-H,[CH2]C(=O)OCN(C)C(=O)COC + [H] (hydrogen atom),98.6